**Computed vibrations of C[C@H]1C[C@@H](S(N)(=O)=O)C[C@@H](P(C)C)N1, C8H19N2O2PS (isolated molecules, harmonic)**

Frequencies (harmonic, cm-1): 39, 53, 84, 99, 118, 166, 171, 181, 190, 218, 229, 238, 244, 248, 277, 278, 330, 349, 406, 432, 458, 467, 493, 524, 537, 568, 650, 684, 732, 746, 794, 817, 827, 870, 881, 901, 910, 931, 936, 961, 966, 1002, 1042, 1088, 1105, 1123, 1141, 1166, 1178, 1183, 1205, 1242, 1276, 1303, 1308, 1318, 1329, 1336, 1356, 1366, 1388, 1400, 1403, 1416, 1466, 1472, 1474, 1478, 1482, 1487, 1498, 1506, 1508, 1594, 2897, 2920, 3030, 3032, 3033, 3036, 3045, 3058, 3109, 3112, 3116, 3118, 3123, 3124, 3125, 3130, 3500, 3538, 3650
Zero-point energy: 737.7 kJ/mol
Entropy at 298.15 K (vibrations below 60 cm^-1 counted as 60): 536.1 J/(mol K)
Rotational constants (GHz): 0.727, 0.364, 0.278